Calculated conformers (isolated molecules, atoms numbered as in the SMILES, hydrogens last, ±0.004 eV)

C=CCc1cccc(/C=C/CC(C)=O)c1

conformer  shape                                                                                               relative energy (eV)
1          C1-C2-C3-C4 1°; C2-C3-C4-C5 86°; C7-C8-C9-C10 165°; C9-C10-C11-C12 -112°; C10-C11-C12-C13 85°       0.000
2          C1-C2-C3-C4 0°; C2-C3-C4-C5 91°; C7-C8-C9-C10 -10°; C9-C10-C11-C12 114°; C10-C11-C12-C13 -87°       0.002
3          C1-C2-C3-C4 120°; C2-C3-C4-C5 117°; C7-C8-C9-C10 6°; C9-C10-C11-C12 113°; C10-C11-C12-C13 -84°      0.002
4          C1-C2-C3-C4 0°; C2-C3-C4-C5 -88°; C7-C8-C9-C10 18°; C9-C10-C11-C12 132°; C10-C11-C12-C13 -166°      0.007
5          C1-C2-C3-C4 119°; C2-C3-C4-C5 127°; C7-C8-C9-C10 -170°; C9-C10-C11-C12 129°; C10-C11-C12-C13 -167°  0.008

C=CCc1cccc(/C=C\CC(C)=O)c1

conformer  shape                                                                                               relative energy (eV)
1          C1-C2-C3-C4 119°; C2-C3-C4-C5 -113°; C7-C8-C9-C10 141°; C9-C10-C11-C12 102°; C10-C11-C12-C13 57°    0.000
2          C1-C2-C3-C4 119°; C2-C3-C4-C5 -113°; C7-C8-C9-C10 140°; C9-C10-C11-C12 103°; C10-C11-C12-C13 65°    0.002
3          C1-C2-C3-C4 118°; C2-C3-C4-C5 118°; C7-C8-C9-C10 -145°; C9-C10-C11-C12 148°; C10-C11-C12-C13 -175°  0.013
4          C1-C2-C3-C4 -3°; C2-C3-C4-C5 97°; C7-C8-C9-C10 -131°; C9-C10-C11-C12 106°; C10-C11-C12-C13 -86°     0.021
5          C1-C2-C3-C4 1°; C2-C3-C4-C5 -93°; C7-C8-C9-C10 54°; C9-C10-C11-C12 107°; C10-C11-C12-C13 -84°       0.030

C=CCc1cccc(/C=C/F)c1

conformer  shape                                                 relative energy (eV)
1          C1-C2-C3-C4 0°; C2-C3-C4-C5 91°; C7-C8-C9-C10 -157°   0.000
2          C1-C2-C3-C4 0°; C2-C3-C4-C5 90°; C7-C8-C9-C10 23°     0.002
3          C1-C2-C3-C4 0°; C2-C3-C4-C5 89°; C7-C8-C9-C10 155°    0.003
4          C1-C2-C3-C4 0°; C2-C3-C4-C5 -88°; C7-C8-C9-C10 24°    0.003
5          C1-C2-C3-C4 119°; C2-C3-C4-C5 117°; C7-C8-C9-C10 -6°  0.007

C=CCc1cccc(/C=C\F)c1

conformer  shape                                                   relative energy (eV)
1          C1-C2-C3-C4 0°; C2-C3-C4-C5 91°; C7-C8-C9-C10 0°        0.000
2          C1-C2-C3-C4 119°; C2-C3-C4-C5 126°; C7-C8-C9-C10 4°     0.003
3          C1-C2-C3-C4 -120°; C2-C3-C4-C5 72°; C7-C8-C9-C10 -177°  0.005
4          C1-C2-C3-C4 119°; C2-C3-C4-C5 110°; C7-C8-C9-C10 -1°    0.006
5          C1-C2-C3-C4 120°; C2-C3-C4-C5 103°; C7-C8-C9-C10 176°   0.011

C=CCc1cccc(/C=C\S(C)(=O)=O)c1

conformer  shape                                                                        relative energy (eV)
1          C1-C2-C3-C4 108°; C2-C3-C4-C5 101°; C7-C8-C9-C10 -150°; C9-C10-S11-C12 51°   0.000
2          C1-C2-C3-C4 119°; C2-C3-C4-C5 -111°; C7-C8-C9-C10 139°; C9-C10-S11-C12 -49°  0.009
3          C1-C2-C3-C4 114°; C2-C3-C4-C5 110°; C7-C8-C9-C10 142°; C9-C10-S11-C12 -50°   0.023
4          C1-C2-C3-C4 117°; C2-C3-C4-C5 96°; C7-C8-C9-C10 143°; C9-C10-S11-C12 -50°    0.026

C=CCc1cccc(/C=C/c2ccc(F)cc2)c1

conformer  shape                                                                      relative energy (eV)
1          C1-C2-C3-C4 -2°; C2-C3-C4-C5 -90°; C7-C8-C9-C10 -173°; C9-C10-C11-C12 8°   0.000
2          C1-C2-C3-C4 0°; C2-C3-C4-C5 88°; C7-C8-C9-C10 10°; C9-C10-C11-C12 -170°    0.000
3          C1-C2-C3-C4 0°; C2-C3-C4-C5 -89°; C7-C8-C9-C10 0°; C9-C10-C11-C12 -179°    0.001
4          C1-C2-C3-C4 121°; C2-C3-C4-C5 113°; C7-C8-C9-C10 1°; C9-C10-C11-C12 -2°    0.004
5          C1-C2-C3-C4 120°; C2-C3-C4-C5 -68°; C7-C8-C9-C10 3°; C9-C10-C11-C12 -177°  0.009